## Calculated reaction thermochemistry (gas phase, 298.15 K, from a machine-learned potential, ±0.03 eV)

{"reaction": "CCCNS(=O)(=O)CCC + C (methane) → CCC (propane) + CCCS(=O)(=O)NC", "type": "exchange of groups with methane", "reaction_enthalpy_ev": 0.218, "gibbs_energy_of_reaction_ev": 0.131}
{"reaction": "CCCNS(=O)(=O)CCC + ClCl (chlorine) → CCCNS(=O)(=O)CCCCl + Cl (hydrogen chloride)", "type": "chlorination of a saturated carbon", "reaction_enthalpy_ev": -1.242, "gibbs_energy_of_reaction_ev": -1.185}
{"reaction": "CCCNS(=O)(=O)CCO + C (methane) → CCCNS(=O)(=O)CC + CO (methanol)", "type": "exchange of groups with methane", "reaction_enthalpy_ev": 0.279, "gibbs_energy_of_reaction_ev": 0.176}
{"reaction": "CCCNS(=O)(=O)CCO + C (methane) → CCC (propane) + CNS(=O)(=O)CCO", "type": "exchange of groups with methane", "reaction_enthalpy_ev": 0.202, "gibbs_energy_of_reaction_ev": 0.131}
{"reaction": "CCCNS(=O)(=O)CCc1ccccc1 + ClCl (chlorine) → CCCNS(=O)(=O)C(Cl)Cc1ccccc1 + Cl (hydrogen chloride)", "type": "chlorination of a saturated carbon", "reaction_enthalpy_ev": -1.052, "gibbs_energy_of_reaction_ev": -1.052}
{"reaction": "CCCNS(=O)(=O)CCc1ccccc1 + ClCl (chlorine) → O=S(=O)(CCc1ccccc1)NCCCCl + Cl (hydrogen chloride)", "type": "chlorination of a saturated carbon", "reaction_enthalpy_ev": -1.252, "gibbs_energy_of_reaction_ev": -1.201}
{"reaction": "CCCNS(=O)(=O)CN + ClCl (chlorine) → NCS(=O)(=O)NCCCCl + Cl (hydrogen chloride)", "type": "chlorination of a saturated carbon", "reaction_enthalpy_ev": -1.239, "gibbs_energy_of_reaction_ev": -1.199}
{"reaction": "CCCNS(=O)(=O)CN + C (methane) → CCC (propane) + CNS(=O)(=O)CN", "type": "exchange of groups with methane", "reaction_enthalpy_ev": 0.224, "gibbs_energy_of_reaction_ev": 0.137}
{"reaction": "CCCNS(=O)(=O)CO → CCCNS(=O)(=O)C=O + [H][H] (hydrogen)", "type": "loss of hydrogen from the alcohol", "reaction_enthalpy_ev": 1.118, "gibbs_energy_of_reaction_ev": 0.722}
{"reaction": "CCCNS(=O)(=O)CO + ClCl (chlorine) → O=S(=O)(CO)NCCCCl + Cl (hydrogen chloride)", "type": "chlorination of a saturated carbon", "reaction_enthalpy_ev": -1.187, "gibbs_energy_of_reaction_ev": -1.162}
{"reaction": "CCCNS(=O)(=O)COC + ClCl (chlorine) → CCC(Cl)NS(=O)(=O)COC + Cl (hydrogen chloride)", "type": "chlorination of a saturated carbon", "reaction_enthalpy_ev": -1.333, "gibbs_energy_of_reaction_ev": -1.297}
{"reaction": "CCCNS(=O)(=O)COC + ClCl (chlorine) → CCCNS(=O)(=O)C(Cl)OC + Cl (hydrogen chloride)", "type": "chlorination of a saturated carbon", "reaction_enthalpy_ev": -1.219, "gibbs_energy_of_reaction_ev": -1.202}